# Bond dissociation enthalpies of O=S(=O)(c1cccnc1)C1Cc2ocnc21, computed (isolated molecules, 298.15 K, some bonds left out, ±0.6 kcal/mol)

bond: radicals formed | bond dissociation enthalpy (kcal/mol)
C-S: O=[S](=O)C1Cc2ocnc21 + [c]1cccnc1 | 82.9
C-H: O=S(=O)(c1[c]ccnc1)C1Cc2ocnc21 + hydrogen atom, [H] | 114.4
C-H: O=S(=O)(c1c[c]cnc1)C1Cc2ocnc21 + hydrogen atom, [H] | 113.9
C-H: O=S(=O)(c1cc[c]nc1)C1Cc2ocnc21 + hydrogen atom, [H] | 107.8
C-H: O=S(=O)(c1[c]nccc1)C1Cc2ocnc21 + hydrogen atom, [H] | 108.9
C-H: O=S(=O)([C]1Cc2ocnc21)c1cccnc1 + hydrogen atom, [H] | 97.4
C-H: O=S(=O)(c1cccnc1)C1[CH]c2ocnc21 + hydrogen atom, [H] | 92.7
C-H: O=S(=O)(c1cccnc1)C1Cc2o[c]nc21 + hydrogen atom, [H] | 119.1